## Enthalpies of homolysis, computed (isolated molecules, 298.15 K, from a machine-learned potential, ±2 kJ/mol)

### NCNC(=O)NCF

bond	radicals formed	enthalpy of homolysis (kJ/mol)
C-F	[CH2]NC(=O)NCN + fluorine atom ([F])	461.3
N-H	NC[N]C(=O)NCF + hydrogen atom ([H])	438.0
N-H	NCNC(=O)[N]CF + hydrogen atom ([H])	435.7
N-H	[NH]CNC(=O)NCF + hydrogen atom ([H])	426.2
C-H	NCNC(=O)N[CH]F + hydrogen atom ([H])	411.9
C-N	[NH]C(=O)NCN + [CH2]F	403.0
C-N	[NH]CN + O=[C]NCF	401.1
C-N	NCN[C]=O + [NH]CF	392.6
C-H	N[CH]NC(=O)NCF + hydrogen atom ([H])	387.4
C-N	[CH2]N + [NH]C(=O)NCF	370.8
C-N	amino radical ([NH2]) + [CH2]NC(=O)NCF	350.1

### NCNC(=O)N[N+](=O)[O-]

bond	radicals formed	enthalpy of homolysis (kJ/mol)
N-H	NC[N]C(=O)N[N+](=O)[O-] + hydrogen atom ([H])	469.5
N-H	NCNC(=O)[N][N+](=O)[O-] + hydrogen atom ([H])	441.9
N-H	[NH]CNC(=O)N[N+](=O)[O-] + hydrogen atom ([H])	430.0
C-N	[NH]CN + O=[C]N[N+](=O)[O-]	424.3
C-N	[CH2]N + [NH]C(=O)N[N+](=O)[O-]	402.9
C-H	N[CH]NC(=O)N[N+](=O)[O-] + hydrogen atom ([H])	394.1
C-N	NCN[C]=O + [NH][N+](=O)[O-]	391.5
C-N	amino radical ([NH2]) + [CH2]NC(=O)N[N+](=O)[O-]	350.5
N-N	[NH]C(=O)NCN + O=[N+][O-]	207.7